# Calculated conformers (gas phase, atoms numbered as in the SMILES, hydrogens last, ±0.1 kcal/mol)

## NC(=O)C(F)(F)c1nnns1

| conformer | shape | ΔE (kcal/mol) |
| --- | --- | --- |
| 1 | H12-N1-C2-O3 3°; N1-C2-C4-F5 -3°; C2-C4-C7-N8 -80° | 0.00 |
| 2 | H12-N1-C2-O3 177°; N1-C2-C4-F5 0°; C2-C4-C7-N8 -71° | 0.02 |
| 3 | H12-N1-C2-O3 1°; N1-C2-C4-F5 -1°; C2-C4-C7-N8 -91° | 0.03 |

13
NC(=O)C(F)(F)c1nnns1 conformer 1, 0.00 kcal/mol
N 0.138 2.206 -0.755
C 0.081 0.903 -1.073
O -0.522 0.412 -1.999
C 0.872 -0.029 -0.132
F 1.540 0.674 0.811
F 1.788 -0.693 -0.869
C -0.045 -1.018 0.527
N -0.781 -0.693 1.556
N -1.557 -1.737 1.937
N -1.432 -2.802 1.238
S -0.315 -2.601 0.009
H -0.395 2.854 -1.307
H 0.630 2.523 0.057

13
NC(=O)C(F)(F)c1nnns1 conformer 2, 0.02 kcal/mol
N 1.775 -1.431 0.600
C 0.453 -1.194 0.579
O -0.423 -2.008 0.403
C 0.053 0.277 0.814
F 1.139 1.061 1.007
F -0.692 0.334 1.939
C -0.752 0.804 -0.338
N -0.207 1.039 -1.501
N -1.135 1.483 -2.383
N -2.328 1.578 -1.928
S -2.411 1.110 -0.324
H 2.436 -0.687 0.712
H 2.092 -2.367 0.422

13
NC(=O)C(F)(F)c1nnns1 conformer 3, 0.03 kcal/mol
N 0.688 2.063 0.899
C 0.110 0.867 1.091
O 0.217 0.161 2.068
C -0.771 0.377 -0.078
F -0.803 1.277 -1.083
F -2.033 0.240 0.387
C -0.288 -0.948 -0.591
N 0.581 -1.046 -1.561
N 0.886 -2.345 -1.799
N 0.293 -3.198 -1.051
S -0.719 -2.449 0.050
H 1.284 2.427 1.620
H 0.556 2.574 0.047

## C=C[C@H](OC)S/C=C\OC(F)(F)F

| conformer | shape | ΔE (kcal/mol) |
| --- | --- | --- |
| 1 | C1-C2-C3-O4 2°; C2-C3-O4-C5 169°; C2-C3-S6-C7 63°; C3-S6-C7-C8 -177°; C7-C8-O9-C10 -163° | 0.00 |
| 2 | C1-C2-C3-O4 -125°; C2-C3-O4-C5 168°; C2-C3-S6-C7 68°; C3-S6-C7-C8 -165°; C7-C8-O9-C10 167° | 1.53 |
| 3 | C1-C2-C3-O4 -14°; C2-C3-O4-C5 -72°; C2-C3-S6-C7 -174°; C3-S6-C7-C8 174°; C7-C8-O9-C10 -166° | 2.66 |
| 4 | C1-C2-C3-O4 -110°; C2-C3-O4-C5 -54°; C2-C3-S6-C7 -180°; C3-S6-C7-C8 176°; C7-C8-O9-C10 165° | 2.68 |
| 5 | C1-C2-C3-O4 -122°; C2-C3-O4-C5 74°; C2-C3-S6-C7 179°; C3-S6-C7-C8 165°; C7-C8-O9-C10 165° | 3.06 |

## O=C(CBr)OCC(F)F

| conformer | shape | ΔE (kcal/mol) |
| --- | --- | --- |
| 1 | O1-C2-C3-Br4 -98°; O1-C2-O5-C6 4°; C2-O5-C6-C7 -78°; O5-C6-C7-F8 -176° | 0.00 |
| 2 | O1-C2-C3-Br4 94°; O1-C2-O5-C6 -2°; C2-O5-C6-C7 -81°; O5-C6-C7-F8 -64° | 0.08 |
| 3 | O1-C2-C3-Br4 -102°; O1-C2-O5-C6 3°; C2-O5-C6-C7 179°; O5-C6-C7-F8 68° | 0.23 |
| 4 | O1-C2-C3-Br4 -103°; O1-C2-O5-C6 0°; C2-O5-C6-C7 -113°; O5-C6-C7-F8 66° | 0.90 |
| 5 | O1-C2-C3-Br4 -7°; O1-C2-O5-C6 -2°; C2-O5-C6-C7 -179°; O5-C6-C7-F8 -175° | 1.07 |

14
O=C(CBr)OCC(F)F conformer 1, 0.00 kcal/mol
O -1.050 -0.406 1.235
C 0.082 -0.041 1.059
C 1.171 -0.102 2.092
Br 1.327 1.641 2.927
O 0.541 0.475 -0.093
C -0.441 0.665 -1.110
C -0.781 -0.636 -1.798
F -1.651 -0.352 -2.800
F 0.334 -1.166 -2.357
H 2.133 -0.324 1.646
H 0.905 -0.807 2.868
H -1.347 1.095 -0.690
H 0.006 1.337 -1.836
H -1.228 -1.381 -1.145

14
O=C(CBr)OCC(F)F conformer 2, 0.08 kcal/mol
O 0.140 1.733 -0.223
C -0.559 0.930 0.334
C -2.015 1.130 0.641
Br -3.044 0.345 -0.804
O -0.141 -0.278 0.754
C 1.218 -0.590 0.446
C 1.335 -1.066 -0.982
F 0.649 -2.222 -1.139
F 2.644 -1.328 -1.227
H -2.312 0.623 1.551
H -2.246 2.187 0.662
H 1.503 -1.397 1.113
H 1.853 0.280 0.590
H 0.975 -0.348 -1.716

14
O=C(CBr)OCC(F)F conformer 3, 0.23 kcal/mol
O -1.600 1.393 -0.092
C -1.179 0.421 0.472
C -1.833 -0.237 1.654
Br -0.887 0.286 3.264
O -0.052 -0.222 0.122
C 0.657 0.381 -0.958
C 1.880 -0.465 -1.182
F 1.526 -1.683 -1.653
F 2.641 0.137 -2.129
H -2.851 0.115 1.751
H -1.776 -1.317 1.594
H 0.047 0.399 -1.860
H 0.947 1.397 -0.698
H 2.480 -0.608 -0.285

14
O=C(CBr)OCC(F)F conformer 4, 0.90 kcal/mol
O 0.365 -1.562 -1.082
C 0.785 -0.482 -0.776
C 1.853 0.260 -1.530
Br 3.529 0.107 -0.568
O 0.377 0.236 0.291
C -0.630 -0.353 1.109
C -1.881 0.478 0.980
F -2.364 0.389 -0.282
F -2.818 -0.024 1.821
H 1.997 -0.196 -2.501
H 1.630 1.318 -1.604
H -0.834 -1.374 0.796
H -0.279 -0.327 2.137
H -1.730 1.531 1.210

## FC(F)COCc1ccncc1

| conformer | shape | ΔE (kcal/mol) |
| --- | --- | --- |
| 1 | F1-C2-C4-O5 70°; C2-C4-O5-C6 -175°; C4-O5-C6-C7 71°; O5-C6-C7-C8 -151° | 0.00 |
| 2 | F1-C2-C4-O5 73°; C2-C4-O5-C6 -81°; C4-O5-C6-C7 -61°; O5-C6-C7-C8 123° | 0.44 |
| 3 | F1-C2-C4-O5 174°; C2-C4-O5-C6 180°; C4-O5-C6-C7 -175°; O5-C6-C7-C8 -152° | 0.56 |
| 4 | F1-C2-C4-O5 -72°; C2-C4-O5-C6 87°; C4-O5-C6-C7 171°; O5-C6-C7-C8 168° | 0.65 |
| 5 | F1-C2-C4-O5 -60°; C2-C4-O5-C6 174°; C4-O5-C6-C7 -72°; O5-C6-C7-C8 -30° | 1.50 |

## NC(=O)[C@H]1CCC[C@H](Cc2ccccc2)C1

| conformer | shape | ΔE (kcal/mol) |
| --- | --- | --- |
| 1 | H17-N1-C2-O3 -7°; N1-C2-C4-C5 -158°; C7-C8-C9-C10 175°; C8-C9-C10-C11 -68°; C2 on C4 axial; C9 on C8 equatorial | 0.00 |
| 2 | H17-N1-C2-O3 -12°; N1-C2-C4-C5 160°; C7-C8-C9-C10 -174°; C8-C9-C10-C11 -69°; C2 on C4 equatorial; C9 on C8 axial | 0.67 |
| 3 | H17-N1-C2-O3 166°; N1-C2-C4-C5 -177°; C7-C8-C9-C10 61°; C8-C9-C10-C11 -108°; C2 on C4 axial; C9 on C8 equatorial | 1.27 |
| 4 | H17-N1-C2-O3 -169°; N1-C2-C4-C5 53°; C7-C8-C9-C10 -63°; C8-C9-C10-C11 89°; C2 on C4 axial; C9 on C8 equatorial | 1.58 |

## NC(=O)[C@H]1CCC[C@@H](Cc2ccccc2)C1

| conformer | shape | ΔE (kcal/mol) |
| --- | --- | --- |
| 1 | H17-N1-C2-O3 -6°; N1-C2-C4-C5 125°; C7-C8-C9-C10 -173°; C8-C9-C10-C11 -99°; C2 on C4 equatorial; C9 on C8 equatorial | 0.00 |
| 2 | H17-N1-C2-O3 -8°; N1-C2-C4-C5 135°; C7-C8-C9-C10 -176°; C8-C9-C10-C11 73°; C2 on C4 equatorial; C9 on C8 equatorial | 0.00 |
| 3 | H17-N1-C2-O3 180°; N1-C2-C4-C5 116°; C7-C8-C9-C10 -62°; C8-C9-C10-C11 102°; C2 on C4 equatorial; C9 on C8 equatorial | 0.20 |
| 4 | H17-N1-C2-O3 172°; N1-C2-C4-C5 -62°; C7-C8-C9-C10 65°; C8-C9-C10-C11 -88°; C2 on C4 equatorial; C9 on C8 equatorial | 1.77 |